Computed proton affinities (gas phase, 298.15 K, ±0.5 kcal/mol):

**NCc1cncs1**

| ion formed | atom | proton affinity (kcal/mol) |
| --- | --- | --- |
| NCc1c[nH+]cs1 | N | 223.2 |
| [NH3+]Cc1cncs1 | N | 213.3 |

**Nc1ccc(-c2cncs2)cc1**

| ion formed | atom | proton affinity (kcal/mol) |
| --- | --- | --- |
| Nc1ccc(-c2c[nH+]cs2)cc1 | N | 225.7 |
| [NH3+]c1ccc(-c2cncs2)cc1 | N | 208.2 |

**O=C(O)Cc1cncs1**

| ion formed | atom | proton affinity (kcal/mol) |
| --- | --- | --- |
| O=C(O)Cc1c[nH+]cs1 | N | 221.2 |
| OC(=[OH+])Cc1cncs1 | O | 191.6 |

**O=Cc1cncs1**

| ion formed | atom | proton affinity (kcal/mol) |
| --- | --- | --- |
| O=Cc1c[nH+]cs1 | N | 208.8 |
| [OH+]=Cc1cncs1 | O | 194.9 |

**O=[N+]([O-])c1ccc(-c2cncs2)cc1**

| ion formed | atom | proton affinity (kcal/mol) |
| --- | --- | --- |
| O=[N+]([O-])c1ccc(-c2c[nH+]cs2)cc1 | N | 213.7 |

**OB(O)c1cncs1**

| ion formed | atom | proton affinity (kcal/mol) |
| --- | --- | --- |
| OB(O)c1c[nH+]cs1 | N | 220.6 |
| OB([OH2+])c1cncs1 | O | 177.1 |